Computed forces (kcal/mol/Å, ±0.2) and positions (Å), distorted molecules. Atoms in the order of the SMILES, hydrogens last

## CC(=O)NC/C(=N\O)[N+](=O)[O-]

Energy above the relaxed shape: 172.7 kcal/mol

atom  Fx (kcal/mol/Å)  Fy (kcal/mol/Å)  Fz (kcal/mol/Å)  x (Å)   y (Å)   z (Å)
C1    -108.5           -62.2            325.5            1.261   2.665   -0.246
C2    -29.5            -40.0            -35.3            0.153   1.480   0.039
O3    25.2             2.0              12.0             -0.977  1.583   -0.506
N4    140.3            153.3            -6.4             0.396   0.234   0.697
C5    -64.4            2.5              25.8             -0.549  -0.744  0.813
C6    286.0            83.5             474.3            -0.527  -1.689  -0.504
N7    -427.3           2.8              -441.6           -1.291  -1.648  -1.243
O8    105.5            41.7             55.8             -2.344  -0.685  -1.413
N9    219.7            -119.4           -83.5            0.370   -2.690  -0.258
O10   -35.8            66.3             93.0             0.546   -3.605  -1.255
O11   -120.0           -13.8            -38.3            1.546   -2.420  0.457
H12   25.7             -15.9            -21.8            0.704   3.537   0.211
H13   55.9             7.1              -252.0           1.467   2.666   -1.119
H14   1.0              22.8             -15.3            2.067   2.306   0.430
H15   -64.6            -24.3            -16.6            1.414   0.256   1.085
H16   -3.3             -6.4             -12.0            -0.335  -1.301  1.732
H17   47.2             -53.3            -29.5            -1.569  -0.096  1.070
H18   -53.0            -46.7            -34.1            -1.771  0.235   -0.942

## C#CC[C@@H](Cc1ccc(Cl)cc1)OC(C)=O

Energy above the relaxed shape: 148.9 kcal/mol

atom  Fx (kcal/mol/Å)  Fy (kcal/mol/Å)  Fz (kcal/mol/Å)  x (Å)   y (Å)   z (Å)
C1    36.9             -20.2            4.6              -2.358  3.403   0.889
C2    -18.2            15.6             -5.3             -1.284  2.817   0.812
C3    -65.5            -81.8            -59.1            0.023   2.173   0.568
C4    -152.8           73.8             103.6            0.187   0.795   1.322
C5    121.4            -74.4            50.1             -1.016  -0.150  0.987
C6    -54.4            17.7             -169.9           -0.926  -0.585  -0.331
C7    47.0             -89.1            115.0            -0.142  -1.559  -0.834
C8    69.8             -66.3            12.5             -0.091  -2.119  -2.101
C9    -119.1           125.7            -126.5           -0.780  -1.530  -3.001
Cl10  1.5              -1.5             39.5             -0.715  -1.916  -4.795
C11   121.0            -122.3           161.5            -1.672  -0.302  -2.752
C12   174.7            -279.4           -73.7            -1.772  0.103   -1.414
O13   119.4            -77.2            -46.2            1.407   0.437   1.102
C14   -87.2            17.8             159.7            1.993   -0.561  1.827
C15   -57.2            -133.4           60.2             3.359   -0.949  1.428
O16   61.4             14.0             -145.7           1.448   -0.838  3.025
H17   -1.7             -0.6             -2.9             -3.252  3.926   1.120
H18   54.0             47.9             10.3             0.797   2.726   0.914
H19   3.5              24.4             68.1             0.091   1.876   -0.626
H20   8.2              12.1             -57.8            0.037   0.884   2.521
H21   -4.8             31.4             0.1              -0.846  -1.118  1.567
H22   -75.9            47.1             28.7             -1.938  0.162   1.194
H23   -19.8            43.1             -50.2            0.367   -2.263  0.039
H24   -14.4            27.7             30.9             0.523   -2.997  -2.486
H25   -81.4            65.9             -120.5           -2.214  0.119   -3.406
H26   -132.2           256.5            81.1             -2.095  0.877   -1.143
H27   54.4             48.8             0.5              3.911   -0.103  1.465
H28   5.0              70.5             -43.0            3.555   -1.887  2.233
H29   6.4              6.1              -25.7            3.317   -1.500  0.517

## C[S@@](=O)[C@@H](C=O)/C=C/[SiH3]

Energy above the relaxed shape: 129.6 kcal/mol

atom  Fx (kcal/mol/Å)  Fy (kcal/mol/Å)  Fz (kcal/mol/Å)  x (Å)   y (Å)   z (Å)
C1    -94.8            -48.9            138.8            -1.765  1.327   0.351
S2    110.0            72.5             -96.4            -0.999  1.514   -1.049
O3    -32.1            -67.0            10.4             -0.692  3.039   -1.267
C4    -37.7            -49.2            -144.0           0.860   1.014   -0.195
C5    35.0             -101.0           209.5            0.982   2.145   0.590
O6    -18.0            61.4             -101.5           0.982   1.770   1.893
C7    2.5              -128.8           -30.1            0.626   -0.366  0.171
C8    -11.7            175.7            94.1             0.630   -1.614  -0.931
Si9   129.2            26.7             100.3            0.345   -3.206  -0.217
H10   -12.1            -1.8             2.4              -2.737  1.773   0.160
H11   20.9             67.5             -31.5            -2.001  0.172   0.730
H12   4.3              -11.4            -13.4            -1.388  1.911   1.220
H13   -3.0             2.9              29.7             1.336   1.073   -1.223
H14   16.7             70.7             -26.7            1.548   2.955   0.378
H15   8.5              13.8             -42.5            0.433   -0.666  1.263
H16   2.9              -14.6            -5.9             0.710   -1.143  -1.903
H17   -3.7             9.8              -38.2            0.243   -3.192  1.383
H18   -92.5            -69.5            -47.8            -0.658  -3.905  -0.608
H19   -24.7            -8.9             -7.3             1.775   -3.773  -0.301